Computed isomers of C6H13NOS (isolated molecules, 298.15 K, ±0.8 kJ/mol)

isomer	enthalpy above the lowest of these (kJ/mol)
COC/C=C/N(C)CS	0.0
COC/C=C\N(C)CS	14.4